Heats of reaction (computed, isolated molecules, 298.15 K, ±3 kJ/mol)

reaction	type	reaction enthalpy (kJ/mol)	ΔG (kJ/mol)
C=CC(SC#N)C(C)C + ClCl ⇌ C=CC(Cl)(SC#N)C(C)C + Cl	chlorination of a saturated carbon	-113	-108
C=CC(SC#N)C(C)C + Cl ⇌ CC(C)C(SC#N)C(C)Cl	addition of hydrogen chloride to the C=C bond	-66	-19
C=CC(SC#N)C(C)C + O ⇌ CC(C)C(CCO)SC#N	addition of water to the C=C bond	-37	11
C=CC(SC#N)C(C)C + O ⇌ C=CC(SC(N)=O)C(C)C	addition of water to the C≡N bond	-97	-50
CCCNC(=O)NCS + ClCl ⇌ O=C(NCS)NCCCCl + Cl	chlorination of a saturated carbon	-109	-108
CCCNC(=O)NCS + O ⇌ CCCN + O=C(O)NCS	hydrolysis of the C(=O)-N bond	21	15
CCCNC(=O)NCS + O ⇌ CCCNC(=O)O + NCS	hydrolysis of the C(=O)-N bond	14	6
CCCNC(=O)NCS + ClCl ⇌ CC(Cl)CNC(=O)NCS + Cl	chlorination of a saturated carbon	-137	-133
OB(O)C=CCS + O ⇌ OB(O)CC(O)CS	addition of water to the C=C bond	-61	-10
OB(O)C=CCS + Br ⇌ OB(O)C(Br)CCS	addition of hydrogen bromide to the C=C bond	-69	-21
OB(O)C=CCS + ClCl ⇌ OB(O)C=CC(S)Cl + Cl	chlorination of a saturated carbon	-113	-110
OB(O)C=CCS + [H][H] ⇌ OB(O)CCCS	hydrogenation of the C=C bond	-112	-73
CC#CC1CCCC1=O + O ⇌ CC#CC1CCCC1(O)O	hydration of the carbonyl group	-25	22
CC#CC1CCCC1=O + [H][H] ⇌ CC=CC1CCCC1=O	hydrogenation of the C#C bond to C=C	-167	-126
CC#CC1CCCC1=O + CO ⇌ CC#CC1CCCC1(O)OC	addition of methanol to the carbonyl group	-42	12
CC#CC1CCCC1=O + [H][H] ⇌ CC#CC1CCCC1O	hydrogenation of the C=O bond	-63	-27
C#CC(C(=O)O)C(=O)O + C ⇌ C#CC + O=C(O)CC(=O)O	exchange of groups with methane	-17	-23
C#CC(C(=O)O)C(=O)O + CO ⇌ C#CC(C(=O)O)C(=O)OC + O	esterification with methanol	-26	-21
C#CC(C(=O)O)C(=O)O ⇌ C#CCC(=O)O + O=C=O	loss of carbon dioxide	-55	-102
C#CC(C(=O)O)C(=O)O + ClCl ⇌ C#CC(Cl)(C(=O)O)C(=O)O + Cl	chlorination of a saturated carbon	-85	-84
c1csc(C2CS2)c1 + O[N+](=O)[O-] ⇌ O=[N+]([O-])c1csc(C2CS2)c1 + O	nitration of the aromatic ring with nitric acid	-120	-115
c1csc(C2CS2)c1 + ClCl ⇌ Clc1csc(C2CS2)c1 + Cl	chlorination of the aromatic ring	-113	-111
c1csc(C2CS2)c1 + OO ⇌ O=S1CC1c1cccs1 + O	oxidation of the sulfur atom with hydrogen peroxide	-212	-207
c1csc(C2CS2)c1 + ClCl ⇌ ClC1SC1c1cccs1 + Cl	chlorination of a saturated carbon	-115	-113
COC(=O)c1nncs1 + O ⇌ CO + O=C(O)c1nncs1	hydrolysis of the C(=O)-O bond	16	12
COC(=O)c1nncs1 + C ⇌ COC=O + Cc1nncs1	exchange of groups with methane	10	1
COC(=O)c1nncs1 + O[N+](=O)[O-] ⇌ COC(=O)c1nnc([N+](=O)[O-])s1 + O	nitration of the aromatic ring with nitric acid	-79	-74
COC(=O)c1nncs1 + ClCl ⇌ COC(=O)c1nnc(Cl)s1 + Cl	chlorination of the aromatic ring	-105	-103
CCCc1ccns1 + ClCl ⇌ CCCc1cc(Cl)ns1 + Cl	chlorination of the aromatic ring	-122	-120
CCCc1ccns1 + ClCl ⇌ ClCCCc1ccns1 + Cl	chlorination of a saturated carbon	-123	-119
CCCc1ccns1 + C ⇌ CCC + Cc1ccns1	exchange of groups with methane	13	3
CCCc1ccns1 + ClCl ⇌ CCC(Cl)c1ccns1 + Cl	chlorination of a saturated carbon	-120	-117
C1CC2SCNCC2N1 + ClCl ⇌ ClC12CNCSC1CCN2 + Cl	chlorination of a saturated carbon	-152	-148
C1CC2SCNCC2N1 + OO ⇌ O=S1CNCC2NCCC21 + O	oxidation of the sulfur atom with hydrogen peroxide	-209	-203
C1CC2SCNCC2N1 + ClCl ⇌ ClC1CNC2CNCSC12 + Cl	chlorination of a saturated carbon	-131	-128
CN1CCC(Br)CC1 + N ⇌ CN1CCC(N)CC1 + Br	exchange of bromine for amino	23	26
CN1CCC(Br)CC1 ⇌ CN1CC=CCC1 + Br	loss of hydrogen bromide	79	33
CN1CCC(Br)CC1 + Cl ⇌ CN1CCC(Cl)CC1 + Br	exchange of bromine for chlorine	8	8
CN1CCC(Br)CC1 + ClCl ⇌ CN1CCC(Br)CC1Cl + Cl	chlorination of a saturated carbon	-151	-149
CC(=O)Nc1csnn1 + C ⇌ CC + O=CNc1csnn1	exchange of groups with methane	39	38
CC(=O)Nc1csnn1 + O[N+](=O)[O-] ⇌ CC(=O)Nc1nnsc1[N+](=O)[O-] + O	nitration of the aromatic ring with nitric acid	-73	-64
CC(=O)Nc1csnn1 + ClCl ⇌ O=C(CCl)Nc1csnn1 + Cl	chlorination of a saturated carbon	-108	-104
CC(=O)Nc1csnn1 + O ⇌ CC(=O)O + Nc1csnn1	hydrolysis of the C(=O)-N bond	15	10
N[SiH2]CCCO ⇌ N[SiH2]CCC=O + [H][H]	loss of hydrogen from the alcohol	70	31
N[SiH2]CCCO ⇌ C=CC[SiH2]N + O	loss of water	36	-15
N[SiH2]CCCO + C ⇌ CCC[SiH2]N + CO	exchange of groups with methane	33	19
N[SiH2]CCCO + ClCl ⇌ N[SiH2]CC(Cl)CO + Cl	chlorination of a saturated carbon	-133	-131